Bond dissociation enthalpies of CCCC(O)CNC(C)=O, computed (isolated molecules, 298.15 K, ±2 kJ/mol)

bond	radicals formed	bond dissociation enthalpy (kJ/mol)
N-H	CCCC(O)C[N]C(C)=O + hydrogen atom, [H]	450
O-H	CCCC([O])CNC(C)=O + hydrogen atom, [H]	444
C-H	[CH2]CCC(O)CNC(C)=O + hydrogen atom, [H]	423
C-H	CC[CH]C(O)CNC(C)=O + hydrogen atom, [H]	419
C-H	C[CH]CC(O)CNC(C)=O + hydrogen atom, [H]	412
C-H	[CH2]C(=O)NCC(O)CCC + hydrogen atom, [H]	411
C-N	[CH2]C(O)CCC + CC([NH])=O	411
C-O	CCC[CH]CNC(C)=O + hydroxyl radical, [OH]	408
C-N	CCCC(O)C[NH] + acetyl radical, C[C]=O	402
C-H	CCCC(O)[CH]NC(C)=O + hydrogen atom, [H]	394
C-H	CCC[C](O)CNC(C)=O + hydrogen atom, [H]	386
C-C	ethyl radical, [CH2]C + [CH2]C(O)CNC(C)=O	374
C-C	methyl radical, [CH3] + [CH2]CC(O)CNC(C)=O	374
C-C	CCCC(O)CN[C]=O + methyl radical, [CH3]	372
C-C	[CH2]CC + CC(=O)NC[CH]O	351
C-C	CCC[CH]O + [CH2]NC(C)=O	346